Computed reaction enthalpies from bond strengths (gas phase, 298.15 K, bond dissociation enthalpies in kcal/mol, from a machine-learned potential, ±0.5 kcal/mol)

NCCOC(=O)C(N)Cc1ccccc1 + N → NCN + COC(=O)C(N)Cc1ccccc1
Broken: C-C in NCCOC(=O)C(N)Cc1ccccc1 85.2, N-H in N 107.2
Formed: C-N in NCN 81.9, C-H in COC(=O)C(N)Cc1ccccc1 100.2
ΔH = 192.4 - 182.1 = 10.3 kcal/mol

NCCOC(=O)C(N)F + CCl → CCOC(=O)C(N)F + NCCl
Broken: C-C in NCCOC(=O)C(N)F 83.6, C-Cl in CCl 83.6
Formed: C-C in CCOC(=O)C(N)F 91.1, C-Cl in NCCl 81.9
ΔH = 167.2 - 173.0 = -5.8 kcal/mol

NCOC(=O)C(N)Br + O → NC(Br)C(=O)OCO + N
Broken: C-N in NCOC(=O)C(N)Br 91.6, O-H in O 118.6
Formed: C-O in NC(Br)C(=O)OCO 100.9, N-H in N 107.2
ΔH = 210.2 - 208.1 = 2.1 kcal/mol